# Calculated geometry (isolated molecules, Å, at the energy minimum)

46
C15H25NO3SSi
H 0.5642 2.7129 0.4874
H 2.4366 2.3173 2.0204
O -2.2486 -0.3797 2.3897
H 1.2154 -1.2050 2.5000
C 2.3226 -3.7469 -4.2225
C 0.3934 2.1475 1.4055
H 2.3877 1.2097 -0.1918
H 0.0718 2.8645 2.1676
H -4.2194 1.3732 -0.9434
H 3.2941 0.2934 0.9938
O 1.2576 -2.3553 -1.1423
C 1.4506 -0.6118 0.4299
C 1.5249 -1.6451 1.5558
H -2.9450 0.1788 -1.1685
C 1.3825 -4.6723 -3.8478
H 2.5533 -1.9960 1.6670
H 0.8846 -2.4962 1.3425
H -1.5532 1.3408 3.1690
H -2.4422 3.7202 2.1613
C -3.1149 3.0281 1.6525
O 2.8701 -0.8199 -1.5254
H 0.0819 -4.7438 -2.0098
N 2.3832 -2.7809 -3.2483
H -2.4145 3.5598 -1.5733
C 0.8450 -4.2643 -2.5949
H 2.9527 -3.6895 -5.0906
H -3.8898 0.1883 0.3271
Si -2.2372 2.0288 0.3403
H 1.6153 0.9664 2.7571
C 1.9617 -1.2449 -0.8572
H 2.9879 -1.9814 -3.2006
C -1.5804 3.1640 -0.9910
C -1.1856 0.5405 2.5246
H -1.0314 4.0124 -0.5825
C -3.4295 0.8196 -0.4313
H -0.3402 0.0736 3.0368
C 2.2898 0.6289 0.7257
C 1.7205 1.5186 1.8217
H -3.9090 3.6198 1.1933
H -0.9223 2.6271 -1.6757
H -3.5731 2.3798 2.3997
S -0.2871 -0.1619 0.0022
C 1.4921 -3.1033 -2.2709
H 1.1052 -5.5473 -4.4077
H -1.9731 -1.0158 1.7191
C -0.7480 1.1474 1.1858
SMILES: C[C@]1(C(=O)Oc2ccc[nH]2)CCC[C@@](CO)([Si](C)(C)C)S1

30
C12H14O3S
H 2.0366 -0.0673 3.3576
C -0.3110 0.2048 0.4385
O 1.3313 1.1507 1.9153
H -4.7008 -2.8517 -2.3341
C -4.0985 -1.2303 -1.0633
H -5.0834 -1.0871 -0.6427
C 0.8726 1.1596 0.5985
H 4.4639 0.7830 -0.0821
O -0.7981 -0.4504 1.3119
C -3.8826 -2.2232 -2.0140
C -1.7945 -0.6183 -1.1928
H -0.5610 -1.7190 -2.5413
C 0.4584 2.5860 0.2884
H -0.2920 2.9093 1.0102
H 1.6156 -0.8977 1.8628
C 3.5621 0.9691 0.4972
C -1.5567 -1.5992 -2.1397
H 1.3300 3.2312 0.3747
H 3.5207 2.0337 0.7205
H 4.1382 0.6369 2.5332
S 2.1719 0.5610 -0.5859
C 2.0869 -0.0070 2.2741
H 0.0570 2.6552 -0.7181
H -2.4422 -3.1730 -3.2920
C -2.6136 -2.4045 -2.5520
H 3.9476 -0.8483 1.6011
O -0.7298 0.2170 -0.8521
C 3.5253 0.1414 1.7789
C -3.0520 -0.4167 -0.6466
H -3.2020 0.3549 0.0937
SMILES: C[C@]1(C(=O)Oc2ccccc2)OCCCS1

34
C13H12BrFN4O2S
H 4.0551 2.8088 -2.2256
H -2.3160 -1.4254 -2.0696
C 3.4031 2.0010 -1.9256
C 2.8022 0.2297 -0.4283
H -1.4430 -3.4434 1.0397
H 4.5437 1.4799 -0.1891
H -0.7655 0.2940 -1.0608
O 0.8530 -1.0363 -0.9426
F 0.5128 0.5580 -3.1709
C 0.5189 1.6134 1.9331
C -0.5290 -0.7539 -0.9515
H 1.9359 -1.3161 1.0322
C -1.3912 2.3952 1.6071
H -0.9734 -2.6658 -1.9317
N 2.3425 1.7754 -2.7146
C -1.3720 -1.5898 -0.0331
O -3.6649 0.8645 1.7310
S 3.1404 -0.7325 0.9930
H 1.5723 1.5491 2.1431
N -0.1683 2.7885 1.8769
H 0.0939 -3.1426 0.2220
C 1.5501 0.8027 -2.3643
N -1.4370 1.0450 1.4980
C 3.6749 1.2603 -0.7926
C -2.5270 -0.9209 0.5979
C -0.7133 -2.6755 0.7824
C -1.4378 -1.7709 -1.5440
C -2.5671 0.2526 1.2444
H -4.4341 0.3367 1.4782
H -2.2623 3.0133 1.4874
N -0.1979 0.5283 1.7155
H -0.3088 -2.2547 1.7024
C 1.6894 -0.0054 -1.2331
Br -4.1796 -1.8631 0.4931
SMILES: C[C@]1(/C(Br)=C(/O)n2cncn2)C[C@@H]1Oc1c(S)ccnc1F